Geometry (computed, isolated molecules, Å, at the energy minimum)

**CS(=O)(=O)[C@@H]1C[C@@]2(Br)[N@@](CO)[C@@]2(OCc2cn[nH]c2)C1, C11H16BrN3O4S**

Rotational constants (GHz): 0.296, 0.209, 0.176

36
CS(=O)(=O)[C@@H]1C[C@@]2(Br)[N@@](CO)[C@@]2(OCc2cn[nH]c2)C1 C11H16BrN3O4S
H 0.406 -0.491 0.591
C 0.924 0.141 -3.314
O -1.560 -1.042 -1.030
O 1.249 -1.174 -3.666
H -0.240 2.998 -0.733
O -0.373 1.844 1.705
C -2.245 -0.822 0.215
H 1.747 0.484 -2.680
S 0.991 2.030 1.289
N -0.374 0.158 -2.673
H -0.557 -4.128 2.919
C 1.154 1.341 -0.354
H 3.035 1.037 1.912
H -1.228 -0.153 2.968
H -1.579 -3.748 0.628
C -0.558 -0.139 -1.275
H 1.625 0.007 2.359
C -1.665 -1.622 1.336
C -1.418 -2.978 1.363
O 1.550 3.350 1.263
C -0.791 1.236 -1.813
H 0.856 0.800 -4.182
H 1.993 1.482 3.288
N -0.861 -3.241 2.565
C -1.217 -1.163 2.594
H -2.232 0.239 0.468
N -0.728 -2.151 3.339
C 0.248 2.196 -1.284
H 0.827 2.659 -2.082
Br -2.529 1.958 -2.140
H 1.443 -0.789 -0.797
C 0.676 -0.125 -0.396
H -3.275 -1.112 0.018
H 0.476 -1.548 -4.098
H 2.207 1.448 -0.609
C 2.022 1.017 2.305

**CS(=O)(=O)[C@@H]1C[C@@]2(Br)[N@](CO)[C@@]2(OCc2cn[nH]c2)C1, C11H16BrN3O4S**

Rotational constants (GHz): 0.389, 0.146, 0.126

36
CS(=O)(=O)[C@@H]1C[C@@]2(Br)[N@](CO)[C@@]2(OCc2cn[nH]c2)C1 C11H16BrN3O4S
C 2.153 1.167 0.571
H -0.142 -3.885 -2.964
H -0.228 6.034 1.112
O -0.623 0.844 0.845
H -1.679 -3.129 -2.415
N -1.946 4.972 1.306
C 0.088 -0.233 0.410
C 1.024 -0.932 1.309
O -1.566 -4.050 0.236
H 0.883 4.048 -0.037
H 2.019 -2.847 1.033
H -1.954 1.388 -0.642
O 2.297 1.953 -0.588
N 1.564 -0.114 0.217
H 3.115 0.962 1.044
C -1.005 1.734 -0.229
H -1.516 -4.904 -2.455
C -0.994 -3.964 -2.294
H 1.531 1.748 1.251
C -1.122 3.112 0.301
C -0.533 -1.245 -0.525
H 2.825 1.449 -1.212
H -3.204 3.323 1.111
H -1.527 -1.495 -0.148
C 0.406 -2.458 -0.408
H -0.240 1.698 -1.006
C -0.131 4.072 0.326
Br 1.250 -0.431 3.129
O 0.575 -5.049 -0.529
C -2.225 3.731 0.926
H 1.192 -2.419 -1.160
H 0.387 -2.921 1.726
N -0.667 5.151 0.930
S -0.419 -4.020 -0.625
C 1.026 -2.407 1.006
H -0.612 -0.883 -1.550

**CS(=O)(=O)[C@@H]1C[C@]2(Br)[N@@](CO)[C@]2(OCc2cn[nH]c2)C1, C11H16BrN3O4S**

Rotational constants (GHz): 0.324, 0.235, 0.170

36
CS(=O)(=O)[C@@H]1C[C@]2(Br)[N@@](CO)[C@]2(OCc2cn[nH]c2)C1 C11H16BrN3O4S
H 1.749 3.599 -0.869
C -0.927 -1.051 -1.435
O 1.593 -1.283 1.249
C -0.676 -2.074 0.693
N 3.165 2.147 -1.013
H -3.092 1.591 -2.952
H -0.112 -0.854 3.175
H -0.926 -1.270 -2.502
O -0.858 0.971 2.751
O -1.403 1.507 -0.733
C 1.614 2.104 0.618
H 0.709 0.361 -1.079
H -2.897 -0.113 -3.445
C -1.387 -2.275 -0.620
H -1.451 1.345 2.091
O -3.309 -0.092 -0.689
S -2.079 0.358 -1.276
H 4.166 0.401 -0.479
H 0.745 2.437 1.157
C -2.417 0.739 -2.972
N 2.096 2.752 -0.460
C 2.410 0.991 0.791
C 3.358 1.076 -0.253
C 2.206 -0.088 1.789
H 1.598 0.291 2.609
H -1.037 -3.189 -1.101
H -1.871 -0.833 2.933
Br -0.552 -3.556 1.877
H -1.489 1.005 -3.471
H 3.150 -0.450 2.187
C 0.440 -1.105 0.534
N -0.828 -0.721 1.175
H -2.468 -2.314 -0.504
C -0.921 -0.423 2.585
H 1.223 -1.297 -1.435
C 0.475 -0.688 -0.925

**C=C[C@@]1(P(C)C)CN[C@@H](N)[C@@H](B(O)O)[C@@H](N)C1, C10H23BN3O2P**

Rotational constants (GHz): 0.615, 0.331, 0.289

40
C=C[C@@]1(P(C)C)CN[C@@H](N)[C@@H](B(O)O)[C@@H](N)C1 C10H23BN3O2P
C -1.871 1.194 2.597
H 1.731 2.313 1.875
N -0.163 2.350 -1.997
O -1.835 -1.577 -2.914
H -0.084 3.179 -1.421
H -0.256 2.104 0.578
H 1.362 1.226 -1.015
C 0.898 -1.286 -1.656
H 0.930 1.544 3.263
H 0.599 0.198 -3.088
H -1.182 -0.741 2.875
C 0.092 -0.072 -2.148
N 1.171 -2.294 -2.671
N 0.247 -1.991 -0.570
H 1.174 -2.293 2.507
H 2.539 -1.461 3.238
H -1.906 2.106 2.017
C -0.263 -0.007 1.028
C -0.486 1.164 0.065
H -1.554 1.195 -0.171
H 1.701 -1.895 -3.435
P 1.556 -0.092 1.518
C 1.518 -1.328 2.881
C -1.142 0.136 2.236
C 0.292 1.160 -1.247
H 0.431 2.497 -2.804
H 0.911 -2.587 -0.102
C 1.723 1.437 2.523
O -2.279 0.721 -2.754
H 0.892 -1.024 3.719
H -0.878 -2.075 1.121
H 1.877 -0.898 -1.343
C -0.663 -1.342 0.342
B -1.415 -0.316 -2.602
H 2.687 1.398 3.032
H 0.289 -2.634 -3.037
H -1.619 -1.160 -0.161
H -2.467 1.164 3.497
H -1.813 1.553 -2.547
H -2.742 -1.567 -3.228